Calculated isomers of C11H10ClF (isolated molecules, 298.15 K, machine-learned potential, ±0.01 eV):

isomer,enthalpy above the lowest of these (eV)
Fc1ccc(/C=C(/Cl)C2CC2)cc1,0.004
Fc1ccc(/C=C(\Cl)C2CC2)cc1,0.000